Computed positions (Å), a relaxed molecule. Atoms in the order of the SMILES, hydrogens last

COC[C@H]1C(=O)NC(=O)[C@H]1B(O)O

atom x y z
C1 0.119 1.610 2.134
O2 -0.262 0.850 1.006
C3 -0.438 -0.515 1.325
C4 -0.665 -1.235 0.006
C5 -2.024 -0.813 -0.535
O6 -3.102 -1.012 -0.037
N7 -1.808 -0.107 -1.707
C8 -0.482 0.013 -2.049
O9 -0.068 0.685 -2.971
C10 0.332 -0.829 -1.095
B11 1.695 -0.112 -0.688
O12 2.386 -0.596 0.385
O13 2.233 0.876 -1.438
H14 1.066 1.245 2.541
H15 -0.646 1.564 2.913
H16 0.237 2.637 1.806
H17 0.455 -0.904 1.820
H18 -1.307 -0.652 1.976
H19 -0.686 -2.307 0.190
H20 -2.544 0.367 -2.203
H21 0.622 -1.715 -1.672
H22 3.223 -0.137 0.486
H23 1.664 1.088 -2.192